## Conformers of C=C[C@@H](O/C=C\c1ccncc1)C(F)(F)F (calculated, isolated molecules, atoms numbered as in the SMILES, hydrogens last, ±0.1 kcal/mol)

conformer	shape	ΔE (kcal/mol)
1	C1-C2-C3-O4 6°; C2-C3-O4-C5 -144°; C3-O4-C5-C6 -176°; C5-C6-C7-C8 8°; C2-C3-C13-F14 -62°	0.00
2	C1-C2-C3-O4 124°; C2-C3-O4-C5 -72°; C3-O4-C5-C6 -178°; C5-C6-C7-C8 0°; C2-C3-C13-F14 62°	0.11
3	C1-C2-C3-O4 122°; C2-C3-O4-C5 -75°; C3-O4-C5-C6 168°; C5-C6-C7-C8 3°; C2-C3-C13-F14 59°	0.15
4	C1-C2-C3-O4 129°; C2-C3-O4-C5 -149°; C3-O4-C5-C6 -175°; C5-C6-C7-C8 179°; C2-C3-C13-F14 -56°	0.55